Bond strengths (calculated, gas phase, 298.15 K, ±0.02 eV)

CS(=O)(=O)OCC#N:

bond  radicals formed            bond dissociation enthalpy (eV)
C-S   [CH3] + N#CCO[S](=O)=O     3.434
O-S   C[S](=O)=O + N#CC[O]       3.451
C-O   CS([O])(=O)=O + [CH2]C#N   3.173
C-C   [CH2]OS(C)(=O)=O + [C]#N   4.914
C-H   [CH2]S(=O)(=O)OCC#N + [H]  4.581
C-H   CS(=O)(=O)O[CH]C#N + [H]   3.980

CS(=O)(=O)OCC(F)(F)F:

bond  radicals formed                 bond dissociation enthalpy (eV)
C-S   [CH3] + O=[S](=O)OCC(F)(F)F     3.441
O-S   C[S](=O)=O + [O]CC(F)(F)F       3.471
C-O   CS([O])(=O)=O + [CH2]C(F)(F)F   3.700
C-C   [CH2]OS(C)(=O)=O + F[C](F)F     4.174
C-F   CS(=O)(=O)OC[C](F)F + [F]       5.479
C-H   [CH2]S(=O)(=O)OCC(F)(F)F + [H]  4.547
C-H   CS(=O)(=O)O[CH]C(F)(F)F + [H]   4.375

CS(=O)(=O)OCC(F)F:

bond  radicals formed              bond dissociation enthalpy (eV)
C-S   [CH3] + O=[S](=O)OCC(F)F     3.432
O-S   C[S](=O)=O + [O]CC(F)F       3.494
C-O   CS([O])(=O)=O + [CH2]C(F)F   3.752
C-C   [CH2]OS(C)(=O)=O + F[CH]F    4.027
C-F   CS(=O)(=O)OC[CH]F + [F]      5.174
C-H   [CH2]S(=O)(=O)OCC(F)F + [H]  4.550
C-H   CS(=O)(=O)O[CH]C(F)F + [H]   4.403
C-H   CS(=O)(=O)OC[C](F)F + [H]    4.425

CS(=O)(=O)OCC(N)=O:

bond  radicals formed               bond dissociation enthalpy (eV)
C-S   [CH3] + NC(=O)CO[S](=O)=O     3.468
O-S   C[S](=O)=O + NC(=O)C[O]       3.464
C-O   CS([O])(=O)=O + [CH2]C(N)=O   3.645
C-C   [CH2]OS(C)(=O)=O + N[C]=O     3.791
C-N   CS(=O)(=O)OC[C]=O + [NH2]     4.391
C-H   [CH2]S(=O)(=O)OCC(N)=O + [H]  4.569
C-H   CS(=O)(=O)O[CH]C(N)=O + [H]   4.100
N-H   CS(=O)(=O)OCC([NH])=O + [H]   4.957

CS(=O)(=O)OCC1CC1:

bond  radicals formed              bond dissociation enthalpy (eV)
C-S   [CH3] + O=[S](=O)OCC1CC1     3.360
O-S   C[S](=O)=O + [O]CC1CC1       3.534
C-O   CS([O])(=O)=O + [CH2]C1CC1   3.731
C-C   [CH2]OS(C)(=O)=O + [CH]1CC1  4.347
C-H   [CH2]S(=O)(=O)OCC1CC1 + [H]  4.553
C-H   CS(=O)(=O)O[CH]C1CC1 + [H]   4.265
C-H   CS(=O)(=O)OC[C]1CC1 + [H]    4.685
C-H   CS(=O)(=O)OCC1[CH]C1 + [H]   4.728

CS(=O)(=O)OCC1CCC1:

bond  radicals formed               bond dissociation enthalpy (eV)
C-S   [CH3] + O=[S](=O)OCC1CCC1     3.388
O-S   C[S](=O)=O + [O]CC1CCC1       3.520
C-O   CS([O])(=O)=O + [CH2]C1CCC1   3.800
C-C   [CH2]OS(C)(=O)=O + [CH]1CCC1  3.981
C-H   [CH2]S(=O)(=O)OCC1CCC1 + [H]  4.559
C-H   CS(=O)(=O)O[CH]C1CCC1 + [H]   4.271
C-H   CS(=O)(=O)OC[C]1CCC1 + [H]    4.223
C-H   CS(=O)(=O)OCC1[CH]CC1 + [H]   4.362
C-H   CS(=O)(=O)OCC1C[CH]C1 + [H]   4.332

CS(=O)(=O)OCCC#N:

bond  radicals formed              bond dissociation enthalpy (eV)
C-S   [CH3] + N#CCCO[S](=O)=O      3.437
O-S   C[S](=O)=O + N#CCC[O]        3.496
C-O   CS([O])(=O)=O + [CH2]CC#N    3.791
C-C   [CH2]OS(C)(=O)=O + [CH2]C#N  3.575
C-C   [CH2]COS(C)(=O)=O + [C]#N    5.209
C-H   [CH2]S(=O)(=O)OCCC#N + [H]   4.571
C-H   CS(=O)(=O)O[CH]CC#N + [H]    4.288
C-H   CS(=O)(=O)OC[CH]C#N + [H]    4.109

CS(=O)(=O)OCCCO:

bond  radicals formed             bond dissociation enthalpy (eV)
C-S   [CH3] + O=[S](=O)OCCCO      3.433
O-S   C[S](=O)=O + [O]CCCO        3.632
C-O   CS([O])(=O)=O + [CH2]CCO    3.971
C-C   [CH2]OS(C)(=O)=O + [CH2]CO  4.074
C-C   [CH2]COS(C)(=O)=O + [CH2]O  3.936
C-O   [CH2]CCOS(C)(=O)=O + [OH]   4.221
C-H   [CH2]S(=O)(=O)OCCCO + [H]   4.534
C-H   CS(=O)(=O)O[CH]CCO + [H]    4.341
C-H   CS(=O)(=O)OC[CH]CO + [H]    4.362
C-H   CS(=O)(=O)OCC[CH]O + [H]    4.163
O-H   CS(=O)(=O)OCCC[O] + [H]     4.640